# Computed geometry (isolated molecules, Å, at the energy minimum)

## C=C[C@H]1S[C@H]2CCCC[C@]2(OC(F)(F)F)N1C(N)=O, C11H15F3N2O2S

34
C=C[C@H]1S[C@H]2CCCC[C@]2(OC(F)(F)F)N1C(N)=O
C 1.49 -0.79 -3.80
C 0.79 -0.75 -2.67
C 0.71 0.48 -1.82
S -1.00 1.13 -1.89
C -1.09 1.26 -0.10
C -2.48 1.21 0.50
C -2.35 1.39 2.01
C -1.41 0.35 2.61
C -0.03 0.33 1.94
C -0.17 0.16 0.43
O -0.88 -1.09 0.11
C -0.39 -2.28 0.49
F -0.99 -3.21 -0.24
F -0.63 -2.56 1.78
F 0.93 -2.41 0.31
N 1.00 0.26 -0.39
C 2.31 0.09 0.06
N 3.25 0.05 -0.95
O 2.61 0.04 1.23
H 1.51 -1.67 -4.43
H 2.06 0.08 -4.14
H 0.21 -1.60 -2.34
H 1.40 1.24 -2.19
H -0.61 2.20 0.20
H -2.95 0.26 0.25
H -3.10 2.00 0.07
H -1.98 2.39 2.22
H -3.33 1.31 2.48
H -1.86 -0.64 2.53
H -1.26 0.55 3.67
H 0.50 1.26 2.11
H 0.60 -0.46 2.36
H 3.00 -0.40 -1.81
H 4.15 -0.20 -0.59

Rotational constants (GHz): 0.440, 0.350, 0.304

## C=C[C@H]1S[C@H]2CCCC[C@@]2(OC(F)(F)F)N1C(N)=O, C11H15F3N2O2S

34
C=C[C@H]1S[C@H]2CCCC[C@@]2(OC(F)(F)F)N1C(N)=O
C 1.63 2.58 0.77
C 0.58 2.83 -0.02
C -0.59 1.91 -0.23
S -0.74 1.43 -1.99
C -0.07 -0.21 -1.61
C 1.46 -0.22 -1.64
C 2.04 -1.48 -1.02
C 1.51 -1.66 0.39
C -0.00 -1.78 0.38
C -0.67 -0.54 -0.23
O -2.12 -0.70 -0.39
C -2.69 -1.87 -0.69
F -3.96 -1.63 -0.99
F -2.67 -2.75 0.31
F -2.13 -2.48 -1.75
N -0.54 0.67 0.55
C -1.03 0.68 1.86
N -1.11 1.92 2.43
O -1.39 -0.32 2.44
H 1.71 1.66 1.32
H 2.44 3.30 0.85
H 0.53 3.76 -0.57
H -1.51 2.46 0.01
H -0.48 -0.91 -2.34
H 1.77 -0.09 -2.67
H 1.83 0.65 -1.09
H 1.76 -2.35 -1.62
H 3.13 -1.42 -1.03
H 1.93 -2.55 0.85
H 1.82 -0.81 1.01
H -0.27 -2.63 -0.25
H -0.41 -1.94 1.37
H -0.45 2.63 2.15
H -1.31 1.88 3.41

Rotational constants (GHz): 0.489, 0.316, 0.287

## C=C[C@H]1S[C@@H]2CCCC[C@@]2(OC(F)(F)F)N1C(N)=O, C11H15F3N2O2S

34
C=C[C@H]1S[C@@H]2CCCC[C@@]2(OC(F)(F)F)N1C(N)=O
C 2.10 2.53 -0.41
C 2.50 1.43 -1.04
C 1.64 0.24 -1.35
S 2.19 -1.16 -0.31
C 0.94 -0.66 0.89
C 0.65 -1.63 2.02
C -0.44 -1.02 2.91
C -1.68 -0.64 2.11
C -1.36 0.28 0.92
C -0.30 -0.36 0.04
O -0.72 -1.68 -0.39
C -1.66 -1.90 -1.32
F -1.82 -3.22 -1.40
F -2.84 -1.37 -1.04
F -1.30 -1.47 -2.54
N 0.22 0.44 -1.05
C -0.60 1.18 -1.89
N 0.06 1.81 -2.92
O -1.80 1.24 -1.75
H 2.79 3.33 -0.19
H 1.07 2.66 -0.10
H 3.54 1.32 -1.34
H 1.76 -0.07 -2.39
H 1.25 0.30 1.32
H 0.33 -2.58 1.61
H 1.56 -1.80 2.59
H -0.03 -0.13 3.40
H -0.70 -1.73 3.69
H -2.17 -1.54 1.73
H -2.39 -0.13 2.76
H -0.95 1.23 1.28
H -2.25 0.51 0.35
H -0.55 2.44 -3.42
H 0.98 2.16 -2.75

Rotational constants (GHz): 0.445, 0.374, 0.291

## CCCOC(=O)NCOC(C)=O, C7H13NO4

25
CCCOC(=O)NCOC(C)=O
C 4.01 0.94 -2.09
C 2.87 1.18 -1.10
C 1.57 0.62 -1.63
O 0.48 0.90 -0.74
C 0.35 0.04 0.29
O 1.04 -0.93 0.48
N -0.67 0.45 1.10
C -1.14 -0.39 2.14
O -2.16 -1.32 1.69
C -3.33 -0.74 1.37
C -4.33 -1.76 0.91
O -3.52 0.45 1.44
H 4.94 1.36 -1.72
H 4.16 -0.13 -2.25
H 3.80 1.40 -3.05
H 3.10 0.71 -0.15
H 2.75 2.25 -0.92
H 1.29 1.09 -2.57
H 1.65 -0.46 -1.78
H -1.27 1.19 0.78
H -1.57 0.21 2.94
H -0.33 -1.02 2.48
H -5.30 -1.29 0.80
H -4.38 -2.58 1.62
H -4.01 -2.16 -0.05

Rotational constants (GHz): 2.731, 0.337, 0.332

## CCC(C)(C)[C@H]1CCC[C@H](NC(C)=O)C1, C13H25NO

40
CCC(C)(C)[C@H]1CCC[C@H](NC(C)=O)C1
C -1.05 -1.35 -2.10
C -0.88 0.14 -2.36
C 0.39 0.79 -1.78
C 1.61 0.23 -2.52
C 0.30 2.29 -2.06
C 0.52 0.49 -0.27
C 1.75 1.11 0.39
C 1.90 0.63 1.84
C 0.65 0.96 2.65
C -0.62 0.42 2.00
N -0.64 -1.03 2.10
C -1.79 -1.74 1.92
C -1.64 -3.24 2.00
O -2.86 -1.20 1.69
C -0.72 0.88 0.54
H -1.20 -1.56 -1.04
H -0.19 -1.93 -2.44
H -1.93 -1.73 -2.63
H -1.76 0.67 -1.99
H -0.87 0.31 -3.44
H 1.45 0.30 -3.60
H 2.51 0.80 -2.29
H 1.80 -0.81 -2.27
H -0.57 2.74 -1.58
H 1.19 2.82 -1.72
H 0.20 2.46 -3.13
H 0.63 -0.60 -0.19
H 1.67 2.20 0.39
H 2.66 0.86 -0.16
H 2.08 -0.45 1.84
H 2.77 1.09 2.30
H 0.73 0.58 3.67
H 0.55 2.05 2.72
H -1.50 0.79 2.54
H 0.21 -1.53 2.26
H -2.44 -3.63 2.63
H -0.68 -3.56 2.40
H -1.77 -3.65 1.00
H -1.63 0.45 0.12
H -0.84 1.97 0.54

Rotational constants (GHz): 0.768, 0.453, 0.346

## CC(C)(C)[C@@H]1C=C[C@H](C(N)=O)C=C1, C11H17NO

30
CC(C)(C)[C@@H]1C=C[C@H](C(N)=O)C=C1
C 2.77 0.39 0.07
C 1.41 0.61 -0.59
C 0.99 -0.67 -1.31
C 1.55 1.74 -1.61
C 0.35 1.01 0.49
C 0.29 0.03 1.63
C -0.82 -0.62 2.01
C -2.15 -0.46 1.33
C -2.60 -1.84 0.84
N -2.26 -2.13 -0.44
O -3.20 -2.61 1.56
C -2.12 0.59 0.27
C -1.01 1.24 -0.10
H 2.77 -0.49 0.71
H 3.05 1.26 0.68
H 3.53 0.25 -0.69
H 1.77 -0.98 -2.01
H 0.82 -1.48 -0.60
H 0.08 -0.51 -1.89
H 2.34 1.50 -2.32
H 0.63 1.90 -2.17
H 1.81 2.68 -1.11
H 0.71 1.96 0.89
H 1.19 -0.13 2.20
H -0.78 -1.30 2.85
H -2.89 -0.20 2.09
H -1.66 -1.52 -0.96
H -2.42 -3.07 -0.77
H -3.06 0.84 -0.20
H -1.09 2.01 -0.85

Rotational constants (GHz): 1.572, 0.490, 0.481